Conformers (calculated, gas phase, atoms numbered as in the SMILES, hydrogens last, machine-learned potential, ±0.1 kcal/mol)

Cc1ccc(CC[C@H](Cl)c2cccs2)cc1:

| conformer | shape | energy above the lowest (kcal/mol) |
| --- | --- | --- |
| 1 | C4-C5-C6-C7 64°; C5-C6-C7-C8 58°; C6-C7-C8-Cl9 -177°; C7-C8-C10-C11 -127° | 0.00 |
| 2 | C4-C5-C6-C7 -115°; C5-C6-C7-C8 58°; C6-C7-C8-Cl9 -176°; C7-C8-C10-C11 -127° | 0.03 |
| 3 | C4-C5-C6-C7 -73°; C5-C6-C7-C8 -57°; C6-C7-C8-Cl9 -62°; C7-C8-C10-C11 -127° | 0.22 |
| 4 | C4-C5-C6-C7 -74°; C5-C6-C7-C8 -57°; C6-C7-C8-Cl9 -62°; C7-C8-C10-C11 64° | 1.00 |
| 5 | C4-C5-C6-C7 -92°; C5-C6-C7-C8 178°; C6-C7-C8-Cl9 -176°; C7-C8-C10-C11 -125° | 1.04 |

CC[C@H]1[C@H]([C@H](CO)SC)C[C@@]2(P(C)C)ONC[C@H]12:

| conformer | shape | energy above the lowest (kcal/mol) |
| --- | --- | --- |
| 1 | C1-C2-C3-C4 66°; C3-C4-C5-C6 161°; C4-C5-C6-O7 -67°; C5-C6-O7-H29 -55°; C4-C5-S8-C9 -156° | 0.00 |
| 2 | C1-C2-C3-C4 175°; C3-C4-C5-C6 60°; C4-C5-C6-O7 -78°; C5-C6-O7-H29 -41°; C4-C5-S8-C9 -162° | 0.39 |
| 3 | C1-C2-C3-C4 -68°; C3-C4-C5-C6 -68°; C4-C5-C6-O7 169°; C5-C6-O7-H29 52°; C4-C5-S8-C9 -80° | 0.51 |
| 4 | C1-C2-C3-C4 175°; C3-C4-C5-C6 177°; C4-C5-C6-O7 81°; C5-C6-O7-H29 176°; C4-C5-S8-C9 71° | 1.75 |
| 5 | C1-C2-C3-C4 64°; C3-C4-C5-C6 -61°; C4-C5-C6-O7 178°; C5-C6-O7-H29 60°; C4-C5-S8-C9 -123° | 1.85 |

CC[C@H]1[C@H]([C@@H](CO)SC)C[C@]2(P(C)C)ONC[C@H]12:

| conformer | shape | energy above the lowest (kcal/mol) |
| --- | --- | --- |
| 1 | C1-C2-C3-C4 73°; C3-C4-C5-C6 55°; C4-C5-C6-O7 56°; C5-C6-O7-H29 56°; C4-C5-S8-C9 157° | 0.00 |
| 2 | C1-C2-C3-C4 177°; C3-C4-C5-C6 178°; C4-C5-C6-O7 -170°; C5-C6-O7-H29 -55°; C4-C5-S8-C9 101° | 0.20 |
| 3 | C1-C2-C3-C4 -180°; C3-C4-C5-C6 165°; C4-C5-C6-O7 66°; C5-C6-O7-H29 52°; C4-C5-S8-C9 157° | 0.54 |
| 4 | C1-C2-C3-C4 -180°; C3-C4-C5-C6 172°; C4-C5-C6-O7 71°; C5-C6-O7-H29 46°; C4-C5-S8-C9 162° | 0.75 |
| 5 | C1-C2-C3-C4 177°; C3-C4-C5-C6 163°; C4-C5-C6-O7 65°; C5-C6-O7-H29 53°; C4-C5-S8-C9 157° | 0.81 |

CC[C@H]1[C@H]([C@@H](CO)SC)C[C@@]2(P(C)C)ONC[C@@H]12:

| conformer | shape | energy above the lowest (kcal/mol) |
| --- | --- | --- |
| 1 | C1-C2-C3-C4 -179°; C3-C4-C5-C6 169°; C4-C5-C6-O7 -173°; C5-C6-O7-H29 -33°; C4-C5-S8-C9 -89° | 0.00 |
| 2 | C1-C2-C3-C4 177°; C3-C4-C5-C6 175°; C4-C5-C6-O7 74°; C5-C6-O7-H29 70°; C4-C5-S8-C9 106° | 0.24 |
| 3 | C1-C2-C3-C4 90°; C3-C4-C5-C6 175°; C4-C5-C6-O7 -63°; C5-C6-O7-H29 175°; C4-C5-S8-C9 155° | 2.64 |
| 4 | C1-C2-C3-C4 83°; C3-C4-C5-C6 175°; C4-C5-C6-O7 -179°; C5-C6-O7-H29 -65°; C4-C5-S8-C9 135° | 3.09 |
| 5 | C1-C2-C3-C4 -58°; C3-C4-C5-C6 -41°; C4-C5-C6-O7 -165°; C5-C6-O7-H29 -52°; C4-C5-S8-C9 81° | 3.54 |

CN(CS)C(=O)CC(C)(C)C:

| conformer | shape | energy above the lowest (kcal/mol) |
| --- | --- | --- |
| 1 | C1-N2-C3-S4 -81°; N2-C3-S4-H17 -73°; C1-N2-C5-O6 163°; N2-C5-C7-C8 106°; C5-C7-C8-C9 -177° | 0.00 |
| 2 | C1-N2-C3-S4 -78°; N2-C3-S4-H17 -73°; C1-N2-C5-O6 163°; N2-C5-C7-C8 -175°; C5-C7-C8-C9 -63° | 0.31 |
| 3 | C1-N2-C3-S4 -80°; N2-C3-S4-H17 -72°; C1-N2-C5-O6 163°; N2-C5-C7-C8 -93°; C5-C7-C8-C9 66° | 0.55 |
| 4 | C1-N2-C3-S4 -72°; N2-C3-S4-H17 -70°; C1-N2-C5-O6 -6°; N2-C5-C7-C8 179°; C5-C7-C8-C9 180° | 1.85 |

CS/C=C/P:

| conformer | shape | energy above the lowest (kcal/mol) |
| --- | --- | --- |
| 1 | C1-S2-C3-C4 -177°; C3-C4-P5-H11 133° | 0.00 |
| 2 | C1-S2-C3-C4 -156°; C3-C4-P5-H11 106° | 1.38 |